## Vibrations (calculated, gas phase, harmonic)

### CCC[C@H](N)C[N+](=O)[O-], C5H12N2O2

Vibrational wavenumbers, cm⁻¹: 20, 64, 94, 124, 142, 222, 251, 296, 313, 358, 420, 496, 513, 669, 752, 759, 851, 888, 906, 929, 952, 1011, 1028, 1069, 1114, 1154, 1180, 1221, 1272, 1282, 1300, 1339, 1342, 1395, 1399, 1412, 1419, 1438, 1471, 1483, 1502, 1509, 1516, 1601, 1668, 2965, 3019, 3028, 3037, 3062, 3082, 3103, 3112, 3120, 3184, 3508, 3595
Zero-point energy: 478.3 kJ/mol
Entropy at 298.15 K (vibrations below 60 cm^-1 counted as 60): 419.8 J/(mol K)
Rotational constants (GHz): 4.134, 0.685, 0.627

### CP(C)CSSCc1ccco1, C8H13OPS2

Vibrational wavenumbers, cm⁻¹: 35, 46, 51, 74, 97, 135, 147, 182, 191, 197, 217, 251, 254, 325, 332, 364, 535, 609, 621, 657, 704, 717, 719, 722, 748, 754, 761, 821, 833, 870, 881, 901, 910, 922, 956, 970, 1030, 1099, 1126, 1148, 1187, 1190, 1235, 1272, 1292, 1318, 1333, 1425, 1432, 1451, 1463, 1468, 1477, 1478, 1544, 1637, 3032, 3033, 3059, 3061, 3121, 3122, 3123, 3124, 3125, 3134, 3256, 3266, 3291
Zero-point energy: 513.6 kJ/mol
Entropy at 298.15 K (vibrations below 60 cm^-1 counted as 60): 510.2 J/(mol K)
Rotational constants (GHz): 0.859, 0.488, 0.360

### C[Si](C)(C)[C@H](CCc1c[nH]nn1)Cc1nnn[nH]1, C10H19N7Si

Vibrational wavenumbers, cm⁻¹: 21, 45, 60, 72, 91, 105, 114, 125, 144, 151, 155, 174, 197, 205, 208, 220, 246, 273, 287, 326, 328, 380, 469, 514, 604, 607, 640, 657, 684, 685, 691, 700, 706, 721, 734, 761, 772, 796, 806, 843, 858, 866, 867, 874, 902, 947, 989, 1006, 1012, 1041, 1054, 1072, 1079, 1091, 1096, 1122, 1140, 1147, 1188, 1232, 1269, 1274, 1288, 1289, 1291, 1296, 1299, 1318, 1340, 1359, 1390, 1399, 1403, 1456, 1461, 1464, 1467, 1473, 1475, 1482, 1485, 1494, 1496, 1503, 1592, 1602, 2981, 3022, 3023, 3027, 3030, 3038, 3060, 3072, 3086, 3101, 3103, 3106, 3106, 3108, 3119, 3124, 3290, 3449, 3663
Zero-point energy: 795.9 kJ/mol
Entropy at 298.15 K (vibrations below 60 cm^-1 counted as 60): 595.9 J/(mol K)
Rotational constants (GHz): 0.534, 0.294, 0.219